## Bonds broken and formed (calculated, gas phase, 298.15 K, bond dissociation enthalpies in kJ/mol, machine-learned potential, ±2 kJ/mol)

CSCC(C)(C)Cl + water, O -> methanol, CO + CSCC(C)Cl; broken C-C in CSCC(C)(C)Cl 360.2, O-H in water, O 496.4; formed C-O in methanol, CO 384.1, C-H in CSCC(C)Cl 397.6; ΔH 856.6 - 781.7 = 74.9 kJ/mol

CSCC(C)(C)S(C)(=O)=O + hydrogen chloride, Cl -> CC(C)(Cl)S(C)(=O)=O + dimethyl sulfide, CSC; broken C-C in CSCC(C)(C)S(C)(=O)=O 328.2, Cl-H in hydrogen chloride, Cl 431.1; formed C-Cl in CC(C)(Cl)S(C)(=O)=O 336.6, C-H in dimethyl sulfide, CSC 391.1; ΔH 759.3 - 727.7 = 31.6 kJ/mol

CSCC(C)(C)c1ccccc1 + chlorine, ClCl -> CSC(Cl)C(C)(C)c1ccccc1 + hydrogen chloride, Cl; broken C-H in CSCC(C)(C)c1ccccc1 391.6, Cl-Cl in chlorine, ClCl 242.0; formed C-Cl in CSC(Cl)C(C)(C)c1ccccc1 321.6, H-Cl in hydrogen chloride, Cl 431.1; ΔH 633.6 - 752.7 = -119.1 kJ/mol

C#CC(C)CC + hydrogen sulfide, S -> C#CC(C)CS + methane, C; broken C-C in C#CC(C)CC 381.0, S-H in hydrogen sulfide, S 380.5; formed C-S in C#CC(C)CS 319.3, C-H in methane, C 438.0; ΔH 761.5 - 757.3 = 4.2 kJ/mol